Vibrations (calculated, isolated molecules, harmonic)

COCCC(=C=O)P(C)C, C7H13O2P:

Frequencies (harmonic, cm-1): 22, 25, 60, 110, 131, 135, 199, 208, 218, 236, 247, 256, 305, 316, 367, 514, 563, 586, 676, 700, 719, 834, 848, 890, 917, 972, 983, 1006, 1071, 1096, 1172, 1188, 1219, 1257, 1289, 1319, 1332, 1365, 1370, 1420, 1463, 1470, 1477, 1480, 1481, 1490, 1500, 1510, 1525, 2144, 2981, 2999, 3019, 3023, 3025, 3040, 3056, 3090, 3109, 3110, 3131, 3132, 3144
Zero-point energy: 119.4 kcal/mol
Entropy at 298.15 K (vibrations below 60 cm^-1 counted as 60): 474.2 J/(mol K)
Rotational constants (GHz): 2.102, 0.621, 0.561

COC/C=C/[C@@H](O)[SiH3], C5H12O2Si:

Frequencies (harmonic, cm-1): 55, 71, 91, 123, 157, 216, 228, 233, 245, 311, 334, 362, 514, 584, 638, 718, 751, 830, 899, 933, 958, 962, 979, 1002, 1045, 1080, 1126, 1166, 1176, 1188, 1236, 1270, 1296, 1302, 1327, 1376, 1424, 1482, 1500, 1508, 1523, 1721, 2251, 2261, 2271, 2961, 2980, 2983, 2996, 3051, 3142, 3165, 3178, 3796
Zero-point energy: 101.5 kcal/mol
Entropy at 298.15 K (vibrations below 60 cm^-1 counted as 60): 430.7 J/(mol K)
Rotational constants (GHz): 3.601, 0.663, 0.597

COC(=O)/C=C(/O)C[Si](C)(C)C, C8H16O3Si:

Frequencies (harmonic, cm-1): 20, 39, 71, 109, 125, 143, 150, 163, 167, 171, 177, 194, 219, 225, 236, 257, 340, 369, 404, 488, 506, 567, 644, 680, 689, 697, 714, 719, 755, 760, 788, 824, 831, 868, 879, 880, 912, 969, 1075, 1127, 1184, 1186, 1193, 1221, 1234, 1289, 1289, 1296, 1333, 1422, 1454, 1458, 1461, 1465, 1469, 1471, 1478, 1488, 1495, 1510, 1676, 1758, 3027, 3028, 3029, 3056, 3062, 3107, 3110, 3111, 3114, 3117, 3124, 3139, 3141, 3174, 3182, 3806
Zero-point energy: 144.5 kcal/mol
Entropy at 298.15 K (vibrations below 60 cm^-1 counted as 60): 530.3 J/(mol K)
Rotational constants (GHz): 1.262, 0.472, 0.396

C#C[C@@]1(NC)CCC[C@@H](NS(=O)(=O)c2nnno2)C1, C10H15N5O3S:

Frequencies (harmonic, cm-1): 18, 34, 43, 63, 92, 103, 124, 133, 150, 161, 188, 238, 259, 277, 288, 311, 335, 345, 377, 392, 403, 429, 446, 467, 505, 537, 552, 584, 616, 629, 637, 650, 661, 681, 717, 746, 788, 851, 876, 892, 947, 954, 962, 968, 997, 1030, 1050, 1060, 1079, 1098, 1121, 1127, 1134, 1156, 1167, 1198, 1220, 1243, 1263, 1303, 1309, 1320, 1330, 1340, 1378, 1385, 1389, 1404, 1423, 1442, 1458, 1468, 1479, 1490, 1491, 1500, 1511, 1513, 1523, 1532, 2156, 3002, 3004, 3044, 3048, 3053, 3082, 3089, 3094, 3099, 3101, 3106, 3131, 3459, 3517, 3587
Zero-point energy: 167.2 kcal/mol
Entropy at 298.15 K (vibrations below 60 cm^-1 counted as 60): 577.3 J/(mol K)
Rotational constants (GHz): 0.661, 0.199, 0.183

C#C[C@@]1(NC)CCC[C@H](NS(=O)(=O)c2nnno2)C1, C10H15N5O3S:

Frequencies (harmonic, cm-1): 34, 40, 44, 83, 92, 126, 131, 141, 150, 181, 192, 214, 250, 295, 308, 322, 342, 358, 380, 394, 419, 464, 501, 514, 528, 559, 580, 622, 640, 650, 656, 666, 682, 705, 734, 748, 833, 842, 868, 877, 929, 956, 963, 971, 991, 1031, 1052, 1056, 1077, 1096, 1099, 1108, 1124, 1162, 1177, 1184, 1219, 1226, 1265, 1286, 1314, 1316, 1327, 1352, 1361, 1384, 1396, 1399, 1427, 1441, 1459, 1472, 1473, 1484, 1491, 1501, 1508, 1515, 1522, 1537, 2159, 3026, 3035, 3037, 3053, 3062, 3082, 3089, 3097, 3103, 3105, 3121, 3135, 3359, 3458, 3512
Zero-point energy: 167.6 kcal/mol
Entropy at 298.15 K (vibrations below 60 cm^-1 counted as 60): 566.3 J/(mol K)
Rotational constants (GHz): 0.581, 0.257, 0.208

NC(=O)[C@@H]1C[C@H]2CCC[C@@H]1C2, C9H15NO:

Frequencies (harmonic, cm-1): 45, 92, 169, 173, 246, 263, 322, 346, 389, 430, 481, 521, 567, 629, 706, 729, 751, 811, 828, 861, 877, 896, 914, 934, 966, 989, 1015, 1039, 1069, 1071, 1087, 1095, 1122, 1133, 1176, 1194, 1216, 1258, 1264, 1287, 1302, 1310, 1334, 1350, 1358, 1367, 1378, 1390, 1398, 1423, 1483, 1490, 1492, 1501, 1515, 1625, 1760, 3020, 3022, 3032, 3045, 3047, 3059, 3061, 3064, 3067, 3078, 3083, 3104, 3116, 3609, 3750
Zero-point energy: 146.7 kcal/mol
Entropy at 298.15 K (vibrations below 60 cm^-1 counted as 60): 405.5 J/(mol K)
Rotational constants (GHz): 2.168, 0.853, 0.753